## Computed bonds broken and formed (isolated molecules, 298.15 K, bond dissociation enthalpies in kcal/mol, ±0.5 kcal/mol)

O=C(Br)CCC(=O)C(F)(F)F + OO → OC(F)(F)F + O=C(O)CCC(=O)Br
Broken: C-C in O=C(Br)CCC(=O)C(F)(F)F 85.1, O-O in OO 50.1
Formed: C-O in OC(F)(F)F 114.6, C-O in O=C(O)CCC(=O)Br 110.5
ΔH = 135.2 - 225.1 = -89.9 kcal/mol

C=CCNS(=O)(=O)CN + CCl → C=CC + NCS(=O)(=O)NCCl
Broken: C-C in C=CCNS(=O)(=O)CN 95.7, C-Cl in CCl 83.6
Formed: C-C in C=CC 101.1, C-Cl in NCS(=O)(=O)NCCl 81.4
ΔH = 179.3 - 182.5 = -3.2 kcal/mol